**Deprotonation enthalpies of CC(C)NC(=S)NBr (calculated, isolated molecules, 298.15 K, machine-learned potential, ±0.02 eV)**

ion formed	atom	deprotonation enthalpy (eV)
CC(C)NC(=S)[N-]Br	N	14.452
CC(C)[N-]C(=S)NBr	N	14.639